Computed isomers (gas phase, 298.15 K):

C14H20ClN7S (±0.3 kcal/mol)

isomer: enthalpy above the lowest of these (kcal/mol)
- Cc1nc(N(C)[C@@H]2C[C@H](Cl)[C@H](NN)CS2)c2cncc(N)c2n1: 4.7
- Cc1nc(N(C)[C@@H]2C[C@@H](Cl)[C@@H](NN)CS2)c2cncc(N)c2n1: 0.0
- Cc1nc(N(C)[C@@H]2C[C@H](Cl)[C@@H](NN)CS2)c2cncc(N)c2n1: 0.4
- Cc1nc(N(C)[C@@H]2C[C@@H](Cl)[C@H](NN)CS2)c2cncc(N)c2n1: 1.6

C5H10F2N2 (±0.19 kcal/mol)

- CN(C)[C@@H]1N[C@H]1C(F)F: 0.0
- CN(C)[C@@H]1N[C@@H]1C(F)F: 1.2

C10H14F4N2O3S (±0.3 kcal/mol)

- CS[C@@]1(F)CN[C@@]2(C(=O)O)CCN[C@@]2(OC(F)(F)F)C1: 0.7
- CS[C@@]1(F)CN[C@]2(C(=O)O)CCN[C@]2(OC(F)(F)F)C1: 0.0
- CS[C@@]1(F)CN[C@@]2(C(=O)O)CCN[C@]2(OC(F)(F)F)C1: 6.9
- CS[C@@]1(F)CN[C@]2(C(=O)O)CCN[C@@]2(OC(F)(F)F)C1: 4.6

C10H12ClNOS (±0.6 kcal/mol)

- Nc1ccc(CSC(=O)CCCl)cc1: 0.7
- NCCOC(=S)Cc1ccc(Cl)cc1: 18.4
- Nc1ccc(CC(=O)SCCCl)cc1: 0.0
- CN(Cc1ccc(Cl)cc1)C(=O)CS: 5.8

C14H22N4O2S (±0.9 kcal/mol)

- CN[C@@]1(S(=O)(=O)[C@H]2CCCc3nccnc32)CCCCN1: 15.5
- O=S(=O)(N[C@@H]1CCCc2cnccc2C1)[C@H]1CCNCN1: 11.9
- C[C@@H]1CCC[C@@H]2C[C@@H](C(N)=O)C[C@H]([C@@H](O)c3nnsn3)[C@H]21: 0.0
- CCN1[C@@H](OCC#N)CCS[C@]1(C)N(C)CC#C/C=N/O: 115.2
- CNc1cccnc1S(=O)(=O)N[C@@H]1CNC[C@H]2CCC[C@H]21: 17.4

C9H10N2O3 (±0.6 kcal/mol)

- Cc1ccc(N(C(N)=O)C(=O)O)cc1: 0.0
- Cc1ccc([C@@H](C[N+](=O)[O-])N=O)cc1: 151.0
- CC(=O)Nc1ccc(OC(C)=O)nc1: 24.5
- NC(=O)COC(=O)c1cccc(N)c1: 18.0
- NCNC(=O)c1cccc(C(=O)O)c1: 14.0
- COC(=O)NC(=O)c1ccc(C)cn1: 21.1
- NC[C@@H]1C(=O)NC(=O)[C@H]1c1ccco1: 32.8
- O=[N+]([O-])C/C(Cc1ccccc1)=N/O: 135.8

C13H13F3OS (±0.3 kcal/mol)

- FC(F)(F)O[C@@H]1SCC[C@@H]1/C=C\c1ccccc1: 1.9
- FC(F)(F)O[C@@H]1SCC[C@H]1/C=C\c1ccccc1: 1.7
- FC(F)(F)O[C@@H]1SCC[C@H]1/C=C/c1ccccc1: 0.6
- FC(F)(F)O[C@@H]1SCC[C@@H]1/C=C/c1ccccc1: 0.0

C6H7ClO (±0.18 kcal/mol)

- C=C/C=C\[C@@H](Cl)C=O: 1.5
- C=C/C=C/[C@@H](Cl)C=O: 0.0